Conformers (calculated, isolated molecules, atoms numbered as in the SMILES, hydrogens last, ±0.1 kcal/mol)

C=C[C@H]1CC[C@@H](CCO)[C@H]([C@@H](C)[C@@H](Br)C(=O)S(C)(=O)=O)C1:

conformer: shape, energy above the lowest (kcal/mol)
1: C1-C2-C3-C4 121°; C5-C6-C7-C8 -90°; C6-C7-C8-O9 -71°; C7-C8-O9-H35 157°; C6-C10-C11-C12 -180°; C2 on C3 axial; C7 on C6 equatorial; C11 on C10 equatorial, 0.00
2: C1-C2-C3-C4 120°; C5-C6-C7-C8 -51°; C6-C7-C8-O9 -55°; C7-C8-O9-H35 -174°; C6-C10-C11-C12 -42°; C2 on C3 axial; C7 on C6 equatorial; C11 on C10 equatorial, 1.54
3: C1-C2-C3-C4 13°; C5-C6-C7-C8 -49°; C6-C7-C8-O9 89°; C7-C8-O9-H35 -60°; C6-C10-C11-C12 -41°; C2 on C3 axial; C7 on C6 equatorial; C11 on C10 equatorial, 3.47
4: C1-C2-C3-C4 113°; C5-C6-C7-C8 -167°; C6-C7-C8-O9 -76°; C7-C8-O9-H35 -68°; C6-C10-C11-C12 57°; C2 on C3 equatorial; C7 on C6 axial; C11 on C10 axial, 4.48
5: C1-C2-C3-C4 -124°; C5-C6-C7-C8 -154°; C6-C7-C8-O9 180°; C7-C8-O9-H35 65°; C6-C10-C11-C12 -49°; C2 on C3 equatorial; C7 on C6 axial; C11 on C10 axial, 4.82

CC[C@H](B(O)O)[C@](C)(CC(N)=O)Sc1nnno1:

1: C1-C2-C3-B4 -67°; C2-C3-B4-O5 -50°; C3-B4-O5-H25 -180°; C3-B4-O6-H26 6°; C2-C3-C7-C8 42°, 0.00
2: C1-C2-C3-B4 -55°; C2-C3-B4-O5 -57°; C3-B4-O5-H25 179°; C3-B4-O6-H26 -179°; C2-C3-C7-C8 -177°; hydrogen bond N11-H···N15 2.17 Å, 3.93
3: C1-C2-C3-B4 73°; C2-C3-B4-O5 -75°; C3-B4-O5-H25 177°; C3-B4-O6-H26 -176°; C2-C3-C7-C8 78°, 6.20
4: C1-C2-C3-B4 73°; C2-C3-B4-O5 7°; C3-B4-O5-H25 177°; C3-B4-O6-H26 -178°; C2-C3-C7-C8 -159°, 7.14
5: C1-C2-C3-B4 -64°; C2-C3-B4-O5 118°; C3-B4-O5-H25 -178°; C3-B4-O6-H26 176°; C2-C3-C7-C8 176°, 7.43

CC[C@H](B(O)O)[C@@](C)(CC(N)=O)Sc1nnno1:

1: C1-C2-C3-B4 -169°; C2-C3-B4-O5 -36°; C3-B4-O5-H25 179°; C3-B4-O6-H26 10°; C2-C3-C7-C8 42°; hydrogen bond O6-H···O12 1.78 Å, 0.00
2: C1-C2-C3-B4 -64°; C2-C3-B4-O5 -40°; C3-B4-O5-H25 -178°; C3-B4-O6-H26 6°; C2-C3-C7-C8 -76°; hydrogen bond O6-H···N15 2.07 Å, 5.81
3: C1-C2-C3-B4 -60°; C2-C3-B4-O5 -47°; C3-B4-O5-H25 -177°; C3-B4-O6-H26 180°; C2-C3-C7-C8 62°, 7.13

C[C@]12C[C@H]1CC[C@]2(CO)S(C)(=O)=O:

1: C6-C7-C8-O9 -44°; C7-C8-O9-H26 -58°; C6-C7-S10-C11 -57°; hydrogen bond O9-H···O13 2.07 Å, 0.00
2: C6-C7-C8-O9 173°; C7-C8-O9-H26 52°; C6-C7-S10-C11 55°; hydrogen bond O9-H···O12 1.95 Å, 0.05
3: C6-C7-C8-O9 -52°; C7-C8-O9-H26 -39°; C6-C7-S10-C11 170°; hydrogen bond O9-H···O13 2.00 Å, 0.42
4: C6-C7-C8-O9 -54°; C7-C8-O9-H26 -174°; C6-C7-S10-C11 50°, 0.90
5: C6-C7-C8-O9 175°; C7-C8-O9-H26 -177°; C6-C7-S10-C11 173°, 1.98

CC(=O)C[C@H](C)CC(C)C:

1: C1-C2-C4-C5 -167°; C2-C4-C5-C6 -167°; C4-C5-C7-C8 -177°; C5-C7-C8-C9 57°, 0.00
2: C1-C2-C4-C5 -152°; C2-C4-C5-C6 -153°; C4-C5-C7-C8 -62°; C5-C7-C8-C9 171°, 0.45
3: C1-C2-C4-C5 -61°; C2-C4-C5-C6 -57°; C4-C5-C7-C8 -59°; C5-C7-C8-C9 -179°, 0.58
4: C1-C2-C4-C5 -59°; C2-C4-C5-C6 -59°; C4-C5-C7-C8 180°; C5-C7-C8-C9 57°, 0.66
5: C1-C2-C4-C5 178°; C2-C4-C5-C6 63°; C4-C5-C7-C8 -175°; C5-C7-C8-C9 58°, 1.54

O=C(O)[C@H]1COOO1:

1: O1-C2-O3-H9 -179°; O1-C2-C4-C5 72°; hydrogen bond O3-H···O8 1.98 Å, 0.00
2: O1-C2-O3-H9 -1°; O1-C2-C4-C5 48°, 0.19
3: O1-C2-O3-H9 0°; O1-C2-C4-C5 -112°, 0.64
4: O1-C2-O3-H9 -2°; O1-C2-C4-C5 25°, 1.23
5: O1-C2-O3-H9 0°; O1-C2-C4-C5 -105°, 1.85